**Isomers, calculated (isolated molecules, 298.15 K)**

C8H12N2 (±0.2 kcal/mol):

isomer	ΔH relative to the lowest isomer listed (kcal/mol)
CC(C)(C)/N=C\C=C/C#N	6.9
CC(C)(C)/N=C\C=C\C#N	6.1
CC(C)(C)/N=C/C=C/C#N	0.4
CC(C)(C)/N=C/C=C\C#N	0.0

C19H22N4O (±0.3 kcal/mol):

isomer	ΔH relative to the lowest isomer listed (kcal/mol)
N#CC1CN(C(=O)N[C@H]2CCCCC[C@H]2C#Cc2ccccn2)C1	0.2
N#CC1CN(C(=O)N[C@H]2CCCCC[C@@H]2C#Cc2ccccn2)C1	0.0

C6H9NO3 (±0.2 kcal/mol):

isomer	ΔH relative to the lowest isomer listed (kcal/mol)
O=[N+]([O-])CO/C=C\C1CC1	0.0
O=[N+]([O-])CO/C=C/C1CC1	0.6

C6H10O4S2 (±0.2 kcal/mol):

isomer	ΔH relative to the lowest isomer listed (kcal/mol)
CS[C@H]1COC(=O)[C@@H]1S(C)(=O)=O	0.0
CS[C@H]1COC(=O)[C@H]1S(C)(=O)=O	3.4

C12H15N3OS (±0.7 kcal/mol):

isomer	ΔH relative to the lowest isomer listed (kcal/mol)
C#C[C@H]1CCCCC[C@H]1C(=O)Nc1cnns1	61.0
C(#C[C@H]1CCS[C@H]2CCCC[C@H]12)c1nnon1	95.5
COc1ccc2ncnc(C(C)(C)CS)c2n1	5.6
CC(=O)c1csnc1N(C)CCc1cc[nH]c1	24.1
C#CN(C(=O)C1CCCCCC1)c1cnsn1	55.6
OCC[C@H](CCc1csnn1)c1ccncc1	32.9
CSc1ccc(Nc2cnno2)cc1C(C)C	48.9
C(=N/[C@H]1SCN[C@@H]2OCC[C@H]12)/c1cccnc1	39.1
O=C(N[C@H]1C[C@@H]2SCC[C@@H]2N1)c1cccnc1	0.0
CC(C)(C)c1ccccc1[C@H](O)c1nnsn1	31.3
C[C@H]1[C@@H](C#Cc2ncns2)CCC[C@@H]1/C=N/O	76.3
CCCSCCOc1cnc2cccnc2n1	12.9

C15H28N2O2 (±0.8 kcal/mol):

isomer	ΔH relative to the lowest isomer listed (kcal/mol)
N[C@H]1C[C@@H](C(=O)NC2CCCCC2)CC[C@@H]1CCO	0.0
CCO[C@H]1NCCC[C@H]1N(C)C(=O)C1CCCCC1	19.1
CCO[C@]1(NC2CCCCCC2)NCC[C@@H]1C(C)=O	29.2

C9H12O3S (±0.2 kcal/mol):

isomer	ΔH relative to the lowest isomer listed (kcal/mol)
O[C@H](C[C@H]1CO1)[C@H](O)c1cccs1	0.0
O[C@H](C[C@@H]1CO1)[C@H](O)c1cccs1	0.8
O[C@@H](C[C@H]1CO1)[C@H](O)c1cccs1	1.1
O[C@@H](C[C@@H]1CO1)[C@H](O)c1cccs1	0.3

C5H13NOSi2 (±0.4 kcal/mol):

isomer	ΔH relative to the lowest isomer listed (kcal/mol)
C[Si](C)(C)CO[SiH2]C#N	0.0
C[Si](C)(C)[SiH2]OCC#N	16.2